**Geometry, computed (isolated molecules, Å, at the energy minimum)**

O/N=C/OB(O)c1cccc2c(Cl)ccnc12, C10H8BClN2O3

25
O/N=C/OB(O)c1cccc2c(Cl)ccnc12
O 2.59 -1.20 5.33
H 0.32 -2.49 0.43
C -0.05 -1.77 -0.28
C -0.58 -2.21 -1.51
H -1.45 -1.65 -3.38
C -0.47 0.52 -0.92
O 1.08 -0.99 2.23
C -0.85 2.73 -1.46
H -0.62 -3.27 -1.73
C 1.64 -0.71 3.43
N -0.41 1.85 -0.59
Cl -2.12 0.62 -4.58
B 0.63 0.03 1.41
H -1.73 3.16 -3.39
H -0.78 3.77 -1.17
C -1.39 2.39 -2.72
C -1.00 0.07 -2.16
H 1.71 0.33 3.73
N 2.04 -1.69 4.12
C -1.05 -1.31 -2.43
H 2.85 -2.01 5.77
O 0.72 1.31 1.80
C -1.46 1.07 -3.05
C 0.02 -0.43 0.04
H 0.35 1.86 1.09

Rotational constants (GHz): 1.232, 0.183, 0.159

O/N=C\OB(O)c1cccc2c(Cl)ccnc12, C10H8BClN2O3

25
O/N=C\OB(O)c1cccc2c(Cl)ccnc12
C 0.03 0.74 -2.46
C -2.34 -3.07 0.91
Cl 2.95 3.84 -1.15
C 2.51 2.66 1.21
C 1.89 1.70 2.03
H 3.21 3.38 1.63
B -0.85 -1.23 0.76
H -0.24 0.70 -3.50
H 0.04 -0.58 2.29
H -2.12 -3.12 1.97
O -1.73 -2.12 0.18
C 0.93 1.68 -2.02
C 2.21 2.67 -0.12
H -1.23 -0.92 -1.91
O -3.34 -3.73 -0.95
C 1.29 1.73 -0.66
O -0.60 -1.29 2.08
N -3.16 -3.92 0.43
C -0.53 -0.19 -1.55
N 1.04 0.80 1.59
H -3.96 -4.43 -1.16
H 2.12 1.67 3.09
C 0.72 0.80 0.25
H 1.37 2.39 -2.71
C -0.21 -0.18 -0.21

Rotational constants (GHz): 1.115, 0.200, 0.170

C=CO[C@@H](/C=C\[SiH3])c1ccccc1, C11H14OSi

27
C=CO[C@@H](/C=C\[SiH3])c1ccccc1
H 3.41 -1.16 1.31
C 1.42 -1.24 0.81
H -0.30 -1.93 -0.25
H 0.35 1.72 -0.07
H 4.83 0.14 -0.68
C -0.71 -0.02 0.60
C -1.33 2.24 1.17
C 0.23 -0.99 -0.07
C -2.62 0.40 2.02
C -1.43 -0.80 -2.37
C 2.69 -0.91 0.53
H 2.81 1.28 -1.20
H -1.98 -1.08 -1.49
H -3.45 0.03 2.61
O 0.72 -0.50 -1.31
H -1.96 -0.74 -3.31
H 1.17 -1.72 1.75
C -0.48 1.35 0.51
C -1.78 -0.49 1.36
C -0.13 -0.48 -2.37
C -2.39 1.77 1.93
H 3.30 -0.86 -2.21
H -1.15 3.31 1.09
H -1.96 -1.55 1.42
Si 3.39 -0.06 -0.97
H -3.05 2.46 2.44
H 0.39 -0.17 -3.26

Rotational constants (GHz): 1.128, 0.469, 0.412